Calculated positions (Å) and forces (kcal/mol/Å, ±0.2), a distorted molecule. Atoms in the order of the SMILES, hydrogens last

## COCC(N)=C=O

Energy above the relaxed shape: 21.5 kcal/mol

Positions:
C1 0.752 -0.563 -1.686
O2 0.213 -1.320 -0.660
C3 -0.855 -0.501 0.013
C4 -0.347 0.575 0.879
N5 0.514 0.245 1.966
C6 -0.613 1.767 0.650
O7 -0.832 2.908 0.311
H8 1.228 0.356 -1.257
H9 1.535 -1.137 -2.192
H10 0.010 -0.160 -2.409
H11 -1.619 -0.199 -0.723
H12 -1.450 -1.306 0.658
H13 1.373 -0.369 1.700
H14 0.135 -0.211 2.733

Forces:
C1 23.4 39.5 -9.4
O2 -47.8 23.9 29.4
C3 -31.6 -85.9 2.6
C4 39.0 -132.9 35.6
N5 81.6 -6.7 -33.9
C6 -33.1 206.4 -59.9
O7 10.5 -82.0 30.4
H8 -1.5 -12.4 -8.4
H9 -8.4 1.0 1.7
H10 3.6 -14.4 5.2
H11 13.6 6.1 -1.0
H12 34.5 36.5 -25.1
H13 -50.6 38.7 1.8
H14 -33.2 -17.9 31.1